# Calculated isomers (isolated molecules, 298.15 K)

## C7H13NO (±0.8 kJ/mol)

isomer: enthalpy above the lowest of these (kJ/mol)
- C[C@H]1CCC(=O)[C@@H](N)C1: 0.0
- C[C@H]1CCC(=O)[C@H](N)C1: 6.7

## C9H12N2O2 (±1 kJ/mol)

- N[C@](O)(C[C@H]1CO1)c1ccncc1: 0.0
- N[C@](O)(C[C@@H]1CO1)c1ccncc1: 1.6

## C7H8F2S (±1.9 kJ/mol)

- CCc1ccc(C(F)F)s1: 0.0
- FCC[C@H](F)c1cccs1: 25.3